# Geometry (calculated, isolated molecules, Å, at the energy minimum)

## C#CC[C@H]1C=CCC[C@H]1[SiH3], C9H14Si

Rotational constants (GHz): 1.781, 0.853, 0.710

24
C#CC[C@H]1C=CCC[C@H]1[SiH3]
H -0.4814 -0.7818 -1.6885
H 3.0657 1.2866 -3.4451
C -0.5733 -1.6914 0.2251
C 0.0257 -0.6850 -0.7206
H 0.9495 0.3337 2.3081
C 2.1294 -0.1249 -1.9387
C 1.5038 -1.0203 -0.9691
C -0.2049 0.7481 -0.2190
H 2.0605 -0.9809 -0.0289
C -2.0515 -0.0115 1.3288
H -2.2967 0.6298 -0.7042
C -1.4906 -1.3904 1.1468
H 0.4121 2.5910 1.6995
H 1.5793 -2.0473 -1.3314
H -1.9147 1.9371 0.4065
C 2.6200 0.6298 -2.7405
H 2.3087 1.4941 0.7159
C -1.6844 0.8996 0.1614
H -0.2276 -2.7158 0.1353
H 0.0201 1.4339 -1.0421
Si 0.9242 1.3003 1.1902
H -1.8558 -2.1716 1.8026
H -1.6817 0.4055 2.2720
H -3.1363 -0.0684 1.4357

## C[Si](C)(C)[C@H](N)C(=O)NCCc1ccccc1, C13H22N2OSi

Rotational constants (GHz): 0.830, 0.226, 0.205

39
C[Si](C)(C)[C@H](N)C(=O)NCCc1ccccc1
H -0.2574 3.7876 -3.4318
C 1.1317 -3.2777 2.1406
H -1.4048 2.4536 -3.5688
H -3.0500 3.2159 -1.0409
H -1.4850 0.4203 -1.4733
Si -0.6188 2.7101 -1.2383
H -1.7219 -0.1559 0.8243
N 1.1580 -0.0185 0.2960
H 2.7669 -0.7471 1.3425
O 0.9586 -0.0843 -1.9606
H -2.1217 1.4227 0.8081
C -1.2211 -3.7402 2.3866
H -2.0803 4.6844 -1.0127
C -2.1270 3.6537 -0.6567
C -1.4302 -3.3244 1.0756
H 2.1310 -3.2666 2.5586
H -2.1922 3.6924 0.4320
C 0.4992 0.2047 -0.8607
C 0.9108 3.3946 -0.4226
C 2.0702 -2.3082 0.0086
C 0.9349 -2.8557 0.8258
H -2.0504 -4.0873 2.9864
H 2.9823 -2.8801 0.1884
H -0.5207 -2.5685 -0.7200
C 2.3506 -0.8348 0.3398
H 3.0766 -0.4401 -0.3699
H 0.2374 -4.0478 3.9317
C 0.0648 -3.7179 2.9168
H 1.8026 2.8707 -0.7685
H 0.3193 2.1110 -3.4263
H 1.0294 4.4541 -0.6555
N -1.3621 0.7756 0.6518
H 0.8588 3.2900 0.6618
H 0.6339 0.1668 1.1361
H -2.4249 -3.3507 0.6517
H 1.8320 -2.3795 -1.0514
C -0.4781 2.7747 -3.0914
C -0.3590 -2.8856 0.3033
C -0.8434 0.8879 -0.7172

## N[C@H](COc1ccccc1)[C@@H]1CO1, C10H13NO2

Rotational constants (GHz): 2.363, 0.327, 0.301

26
N[C@H](COc1ccccc1)[C@@H]1CO1
H 1.9558 0.9449 -0.6552
C 3.6482 -0.2791 -0.1719
H -1.7771 -0.3493 1.7988
H -3.2529 0.2947 1.5382
C 3.1780 -2.3932 0.8584
C 1.8214 -2.1199 0.8114
N -2.2633 0.4343 1.3833
C -1.9708 0.4838 -0.0430
C 1.3724 -0.9140 0.2706
H -2.2237 2.6641 -0.1307
C -0.4712 0.4976 -0.2348
H 4.3535 0.4432 -0.5581
C 2.2848 0.0110 -0.2273
O -2.6436 1.8136 -2.0303
H 3.5169 -3.3293 1.2795
C -2.5564 1.7478 -0.6071
H 1.0917 -2.8231 1.1866
H -2.3751 -0.3629 -0.6112
O 0.0221 -0.7319 0.2734
H -0.2308 0.5983 -1.2957
H -4.3930 0.8073 -1.3698
C -3.8561 1.7431 -1.2736
C 4.1025 -1.4722 0.3679
H -0.0383 1.3339 0.3220
H -4.4553 2.6434 -1.2888
H 5.1604 -1.6860 0.4075

## CS(=O)(=O)C1=C[C@H](F)C1, C5H7FO2S

Rotational constants (GHz): 3.215, 0.808, 0.768

16
CS(=O)(=O)C1=C[C@H](F)C1
C -0.7494 0.6839 2.2169
S -1.3913 -0.1376 0.7956
H -1.5668 0.7017 2.9341
H -0.4752 -0.0583 -2.4707
H 2.2292 -1.1245 -1.5949
H -0.1818 -1.7141 -1.8557
C 1.2264 0.3024 -0.2492
F 1.9966 0.6202 -2.5455
C 1.5464 -0.2766 -1.6044
H 0.0880 0.1168 2.6127
H 1.8237 0.7999 0.4990
O -1.6444 -1.5072 1.1299
C -0.0468 -0.1115 -0.3187
O -2.4343 0.6666 0.2347
H -0.4646 1.6964 1.9452
C 0.0443 -0.6582 -1.7290

## CCO[C@H](O)c1ccc(C[C@]23CCN[C@@H]2COCC3)cc1, C17H25NO3

Rotational constants (GHz): 0.732, 0.126, 0.113

46
CCO[C@H](O)c1ccc(C[C@]23CCN[C@@H]2COCC3)cc1
H -0.2792 -0.7952 -2.8112
C 0.4735 1.0530 4.1553
C -0.4618 -0.8649 -1.7496
H 1.9285 3.0355 3.1452
C -0.7954 -4.0735 -4.2700
C 1.5632 3.3863 0.1526
H -1.1893 -1.1127 2.0275
O -2.0161 -4.1343 -1.6737
H -1.3423 -3.1198 0.6082
H -0.4363 0.4678 4.2892
O 1.4754 4.4336 1.1097
C -0.5212 1.4281 1.2941
C 1.2544 0.6205 2.8827
H -0.4953 4.1642 1.7178
C 0.8909 1.7031 1.8657
H 1.9250 1.2673 -0.0116
C 0.5187 4.1958 2.1354
C -1.0591 -2.1715 0.1725
H 2.3278 0.6552 3.0749
H -1.6073 -4.7851 -4.1131
C -0.6175 0.2003 0.4282
H 1.0831 0.9155 5.0466
C 0.8879 2.9055 2.8250
C -0.8059 -2.0947 -1.1961
H -1.7459 -3.0200 -5.8783
C -0.8067 -3.5315 -5.6775
N 0.1324 2.4926 4.0005
H -0.8574 2.5793 3.8083
C -0.3761 0.2658 -0.9444
C 1.8990 2.0281 0.7705
H 1.0081 -0.3893 2.5608
H -0.1309 1.2185 -1.3970
H -2.7882 -3.5606 -1.6920
H 0.5835 5.0435 2.8139
H -0.0473 -4.0024 -1.8596
C -0.9684 -1.0378 0.9699
H -0.8658 2.2855 0.7170
H 0.6252 3.3302 -0.4120
H 2.8970 2.0812 1.2120
H 0.0087 -2.8254 -5.8216
H -1.2196 1.3164 2.1260
H 0.1487 -4.5847 -4.0536
H 2.3454 3.6940 -0.5382
C -0.9065 -3.3465 -2.0363
H -0.6943 -4.3436 -6.3940
O -0.9426 -2.9732 -3.3798

## CCO[C@H](O)c1ccc(C[C@@]23CCN[C@H]2COCC3)cc1, C17H25NO3

Rotational constants (GHz): 0.748, 0.127, 0.117

46
CCO[C@H](O)c1ccc(C[C@@]23CCN[C@H]2COCC3)cc1
H 4.0556 -5.2600 3.1199
C 2.3485 -5.2135 1.8151
H 1.3343 3.2798 -0.2417
C 1.1599 2.8705 -2.3776
H -2.3238 -0.1420 0.7691
C -0.6419 -0.1510 -0.5672
C 3.4773 -4.5277 2.5571
H -0.5502 4.4899 -1.1361
O 1.6143 -4.2931 1.0084
C -1.0741 1.0686 -1.3366
H 1.0117 -3.2687 2.6804
H 2.7437 -5.9542 1.1232
C 0.9575 2.4844 -0.8862
H 1.4739 1.5657 -0.6157
H -0.7102 0.9744 -2.3617
H -0.5697 2.7889 -3.4847
H 1.1114 -0.5018 -1.7508
H -0.6828 3.5798 1.0416
H 3.1017 -3.7877 3.2621
H 1.4320 2.0070 -2.9847
H -2.9069 2.9340 -2.2348
H -1.5917 -2.1182 2.0424
C 0.5244 -0.8374 -0.9046
H -2.6450 4.6807 -2.3769
C 0.1892 -2.4163 0.8877
C -2.4098 3.8010 -1.7821
H 1.8494 -2.4708 -0.4589
O -0.4544 -4.4403 2.0537
C 0.9441 -1.9511 -0.1847
H 1.9570 3.6047 -2.4800
H 1.6680 -5.7218 2.4998
C 0.6260 -3.6038 1.7134
H -3.2133 2.1088 0.1519
C -1.1763 2.7039 0.6141
C -1.3983 -0.6361 0.5020
C -0.9202 3.5979 -1.6552
H 4.1407 -4.0272 1.8544
H -0.8854 -4.6929 1.2313
H -1.0483 1.8787 1.3171
H -2.1618 1.0753 -1.3955
N -0.1206 3.4501 -2.8643
C -0.9904 -1.7519 1.2214
C -0.5634 2.4070 -0.7489
O -2.9277 4.0514 -0.4808
H -3.0886 3.3549 1.3924
C -2.6659 3.0103 0.4509